# Geometry and vibrations (computed, gas phase, Å, at the energy minimum)

## NS(=O)(=O)C#Cc1nnns1, C3H2N4O2S2

13
C3H2N4O2S2
N 1.402 1.872 -1.941
S -0.136 1.900 -1.456
O -0.312 3.068 -0.675
O -0.939 1.588 -2.580
C -0.288 0.570 -0.371
C -0.373 -0.362 0.394
C -0.509 -1.441 1.300
N 0.479 -2.251 1.620
N 0.064 -3.183 2.506
N -1.164 -3.116 2.862
S -1.948 -1.847 2.105
H 2.077 2.107 -1.230
H 1.647 1.094 -2.534

Vibrational wavenumbers, cm⁻¹: 10, 52, 59, 151, 166, 260, 313, 368, 386, 465, 476, 495, 523, 544, 574, 587, 637, 660, 735, 791, 911, 936, 1048, 1082, 1206, 1223, 1263, 1437, 1457, 1591, 2263, 3548, 3673
Zero-point energy: 42.7 kcal/mol
Entropy at 298.15 K (vibrations below 60 cm^-1 counted as 60): 429.8 J/(mol K)
Rotational constants (GHz): 2.707, 0.336, 0.318

## CN[C@@]1(C)OCN(C(F)(F)F)[C@@H]1C(F)F, C7H11F5N2O

26
C7H11F5N2O
C -0.115 0.410 -2.764
N -0.079 0.842 -1.371
C -0.658 -0.061 -0.415
C -2.146 -0.208 -0.638
O -0.117 -1.404 -0.477
C 1.172 -1.342 0.048
N 1.066 -0.371 1.158
C 2.218 0.378 1.397
F 3.263 -0.435 1.540
F 2.097 1.133 2.477
F 2.547 1.228 0.382
C -0.184 0.378 0.987
C -1.131 0.009 2.113
F -2.239 0.793 2.045
F -0.542 0.265 3.303
H -1.125 0.487 -3.158
H 0.238 -0.615 -2.908
H 0.514 1.082 -3.342
H 0.863 1.092 -1.107
H -2.315 -0.613 -1.632
H -2.635 0.758 -0.556
H -2.583 -0.897 0.079
H 1.902 -1.000 -0.695
H 1.449 -2.327 0.411
H -0.026 1.455 1.025
H -1.435 -1.036 2.098

Vibrational wavenumbers, cm⁻¹: 54, 64, 84, 95, 119, 142, 182, 192, 222, 241, 266, 294, 326, 342, 355, 371, 422, 472, 481, 524, 572, 595, 633, 650, 669, 735, 760, 825, 882, 919, 953, 1024, 1070, 1102, 1108, 1118, 1125, 1138, 1150, 1152, 1162, 1173, 1196, 1230, 1250, 1301, 1306, 1318, 1333, 1379, 1393, 1426, 1432, 1452, 1462, 1489, 1498, 1518, 1527, 1551, 1555, 3000, 3019, 3074, 3095, 3103, 3109, 3133, 3138, 3154, 3170, 3559
Zero-point energy: 124.3 kcal/mol
Entropy at 298.15 K (vibrations below 60 cm^-1 counted as 60): 499.4 J/(mol K)
Rotational constants (GHz): 0.723, 0.585, 0.396

## OB(O)C/C=C/c1ccco1, C7H9BO3

20
C7H9BO3
O 3.014 0.037 -0.201
B 2.875 -0.184 1.138
O 3.995 -0.265 1.905
C 1.461 -0.392 1.820
C 0.331 0.144 1.002
C -0.429 -0.600 0.185
C -1.484 -0.088 -0.659
C -2.356 -0.708 -1.503
C -3.175 0.318 -2.069
C -2.739 1.481 -1.529
O -1.709 1.258 -0.669
H 2.163 0.082 -0.644
H 4.792 -0.160 1.381
H 1.475 0.057 2.814
H 1.337 -1.468 1.971
H 0.152 1.214 1.035
H -0.282 -1.673 0.136
H -2.405 -1.766 -1.691
H -3.976 0.206 -2.777
H -3.038 2.506 -1.645

Vibrational wavenumbers, cm⁻¹: 36, 47, 57, 106, 145, 243, 282, 340, 379, 445, 455, 541, 592, 604, 640, 676, 745, 749, 770, 812, 863, 876, 880, 899, 948, 994, 1027, 1031, 1051, 1057, 1104, 1160, 1187, 1220, 1240, 1296, 1326, 1331, 1370, 1427, 1441, 1457, 1534, 1608, 1708, 3029, 3088, 3156, 3164, 3258, 3269, 3293, 3826, 3856
Zero-point energy: 98.1 kcal/mol
Entropy at 298.15 K (vibrations below 60 cm^-1 counted as 60): 430.4 J/(mol K)
Rotational constants (GHz): 3.648, 0.417, 0.413

## CN(C)[C@@]1(/C=N\c2nnsc2NS(=O)(=O)C2CCC2)CC[C@@H](F)N1, C13H21FN6O2S2

45
C13H21FN6O2S2
C -1.054 0.688 -2.665
N -0.460 -0.042 -1.559
C -1.474 -0.409 -0.587
C 0.361 -1.193 -1.949
C 1.164 -1.630 -0.723
N 1.830 -0.920 0.103
C 1.980 0.459 -0.020
N 2.199 1.139 -1.183
N 2.402 2.399 -1.025
S 2.353 2.852 0.597
C 2.060 1.258 1.101
N 1.993 0.786 2.404
S 1.220 1.633 3.591
O 1.430 0.894 4.790
O 1.650 2.986 3.451
C -0.490 1.558 3.163
C -1.467 2.200 4.174
C -2.421 1.013 3.907
C -1.220 0.213 3.352
C -0.434 -2.384 -2.543
C 0.407 -2.877 -3.722
C 1.080 -1.601 -4.187
F 0.180 -0.929 -5.061
N 1.309 -0.904 -3.001
H -1.801 0.104 -3.221
H -1.547 1.570 -2.258
H -0.289 1.009 -3.363
H -1.024 -0.958 0.240
H -2.280 -1.026 -1.012
H -1.926 0.499 -0.186
H 1.188 -2.703 -0.534
H 1.930 -0.223 2.476
H -0.586 1.971 2.159
H -1.808 3.205 3.952
H -1.056 2.163 5.182
H -2.945 0.594 4.761
H -3.138 1.249 3.124
H -1.372 -0.396 2.465
H -0.739 -0.374 4.132
H -0.630 -3.158 -1.802
H -1.394 -2.017 -2.904
H -0.181 -3.336 -4.512
H 1.173 -3.579 -3.395
H 1.986 -1.728 -4.775
H 1.841 -0.050 -2.937

Vibrational wavenumbers, cm⁻¹: 13, 22, 35, 50, 59, 68, 87, 90, 96, 120, 134, 145, 154, 168, 214, 228, 240, 246, 255, 257, 286, 299, 324, 349, 378, 393, 410, 414, 468, 476, 506, 520, 527, 535, 553, 563, 576, 580, 613, 638, 641, 687, 713, 728, 746, 780, 784, 803, 827, 851, 876, 889, 907, 924, 934, 942, 959, 963, 966, 994, 1011, 1030, 1038, 1058, 1073, 1084, 1107, 1121, 1125, 1141, 1185, 1193, 1202, 1211, 1226, 1236, 1239, 1246, 1248, 1268, 1278, 1284, 1293, 1310, 1312, 1322, 1332, 1345, 1355, 1366, 1372, 1392, 1424, 1431, 1445, 1464, 1475, 1480, 1485, 1490, 1492, 1496, 1504, 1512, 1516, 1522, 1549, 1687, 2954, 2969, 3062, 3070, 3073, 3077, 3081, 3083, 3086, 3088, 3098, 3108, 3119, 3123, 3136, 3139, 3149, 3157, 3161, 3537, 3593
Zero-point energy: 225.6 kcal/mol
Entropy at 298.15 K (vibrations below 60 cm^-1 counted as 60): 679.3 J/(mol K)
Rotational constants (GHz): 0.401, 0.125, 0.111